**Reaction enthalpies from bond strengths (calculated, isolated molecules, 298.15 K, bond dissociation enthalpies in kJ/mol, machine-learned potential, ±2 kJ/mol)**

CNC(=O)C(N)Cl + hydrogen sulfide, S -> CNC(=O)C(N)(S)Cl + hydrogen, [H][H]
Broken: C-H in CNC(=O)C(N)Cl 355.3, S-H in hydrogen sulfide, S 380.5
Formed: C-S in CNC(=O)C(N)(S)Cl 248.3, H-H in hydrogen, [H][H] 435.4
ΔH = 735.8 - 683.7 = 52.1 kJ/mol

C=CC=CCC(C)C + hydrogen bromide, Br -> CC(C)Br + C=CC=CC
Broken: C-C in C=CC=CCC(C)C 285.6, Br-H in hydrogen bromide, Br 364.7
Formed: C-Br in CC(C)Br 297.8, C-H in C=CC=CC 343.4
ΔH = 650.3 - 641.2 = 9.1 kJ/mol